# Electron affinities of radicals, computed (gas phase, 298.15 K, ±0.5 kcal/mol)

radical,anion,electron affinity (kcal/mol)
[CH2]C(=O)OC(=O)CCl,[CH2-]C(=O)OC(=O)CCl,64.6
CC(=O)OC(=O)[CH]Cl,CC(=O)OC(=O)[CH-]Cl,61.0
[CH2]C(=O)OC(=O)CN,[CH2-]C(=O)OC(=O)CN,60.6
CC(=O)OC(=O)[CH]N,CC(=O)OC(=O)[CH-]N,39.6
[CH2]C(=O)OC(=O)CS,[CH2-]C(=O)OC(=O)CS,64.8
CC(=O)OC(=O)[CH]S,CC(=O)OC(=O)[CH-]S,54.6
CC(=O)OC(=O)C[S],CC(=O)OC(=O)C[S-],65.8
C[CH]C(=O)OC(C)=O,C[CH-]C(=O)OC(C)=O,52.1
[CH2]C(=O)OC(=O)CC,[CH2-]C(=O)OC(=O)CC,57.8